Tautomeric equilibria, computed (isolated molecules, 298.15 K, ±2 kJ/mol)

{"tautomer_a": "NC(C(=O)NCC1CO1)C1CCC1", "tautomer_b": "N=C(C1CCC1)C(O)NCC1CO1", "delta_h_a_to_b_kj_per_mol": 87, "delta_g_a_to_b_kj_per_mol": 88, "b_at_equilibrium": "<1"}
{"tautomer_a": "NC(C(=O)NCC1CO1)C1CCC1", "tautomer_b": "NC(=C(O)NCC1CO1)C1CCC1", "delta_h_a_to_b_kj_per_mol": 102, "delta_g_a_to_b_kj_per_mol": 103, "b_at_equilibrium": "<1"}
{"tautomer_a": "NC(C(=O)NCC1CO1)C1CCC1", "tautomer_b": "NC(=C1CCC1)C(O)NCC1CO1", "delta_h_a_to_b_kj_per_mol": 111, "delta_g_a_to_b_kj_per_mol": 110, "b_at_equilibrium": "<1"}
{"tautomer_a": "NC(C(=O)NCC1CO1)C1CCC1", "tautomer_b": "NC(C(O)=NCC1CO1)C1CCC1", "delta_h_a_to_b_kj_per_mol": 57, "delta_g_a_to_b_kj_per_mol": 59, "b_at_equilibrium": "<1"}
{"tautomer_a": "NC(=O)CC=CC(=O)CC=O", "tautomer_b": "NC(=O)CC=CC(=O)C=CO", "delta_h_a_to_b_kj_per_mol": -20, "delta_g_a_to_b_kj_per_mol": -15, "b_at_equilibrium": ">99"}
{"tautomer_a": "NC(=O)CC=CC(=O)CC=O", "tautomer_b": "N=C(O)CC=CC(=O)C=CO", "delta_h_a_to_b_kj_per_mol": 36, "delta_g_a_to_b_kj_per_mol": 39, "b_at_equilibrium": "<1"}
{"tautomer_a": "NC(=O)CC=CC(=O)CC=O", "tautomer_b": "NC(O)=CC=CC(=O)CC=O", "delta_h_a_to_b_kj_per_mol": 66, "delta_g_a_to_b_kj_per_mol": 62, "b_at_equilibrium": "<1"}
{"tautomer_a": "NC(=O)CC=CC(=O)CC=O", "tautomer_b": "N=C(O)CC=CC(O)=CC=O", "delta_h_a_to_b_kj_per_mol": 37, "delta_g_a_to_b_kj_per_mol": 41, "b_at_equilibrium": "<1"}
{"tautomer_a": "O=C(O)c1cc(C(Oc2nc(Br)c[nH]2)OC(F)(F)F)sn1", "tautomer_b": "O=C(O)c1cc(C(Oc2ncc(Br)[nH]2)OC(F)(F)F)sn1", "delta_h_a_to_b_kj_per_mol": 6, "delta_g_a_to_b_kj_per_mol": 5, "b_at_equilibrium": 12}